Computed vibrations (gas phase, harmonic)

**CC(C)C/C(O)=C/C=O, C7H12O2**

Frequencies (harmonic, cm-1): 46, 63, 106, 205, 231, 252, 284, 290, 306, 391, 391, 420, 530, 663, 783, 813, 847, 897, 936, 947, 953, 977, 982, 1031, 1073, 1127, 1155, 1201, 1215, 1254, 1317, 1376, 1381, 1398, 1410, 1417, 1425, 1464, 1476, 1493, 1501, 1512, 1515, 1654, 1693, 3005, 3026, 3028, 3039, 3053, 3094, 3098, 3106, 3113, 3116, 3190, 3228
Zero-point energy: 475.5 kJ/mol
Entropy at 298.15 K (vibrations below 60 cm^-1 counted as 60): 408.7 J/(mol K)
Rotational constants (GHz): 3.919, 0.787, 0.766

**CC(C)C/C(O)=C\CCl, C7H13ClO**

Frequencies (harmonic, cm-1): 27, 53, 82, 127, 169, 230, 252, 265, 347, 362, 374, 414, 440, 462, 535, 612, 704, 827, 841, 848, 890, 932, 946, 978, 981, 1110, 1124, 1154, 1186, 1202, 1228, 1252, 1284, 1298, 1319, 1377, 1378, 1409, 1425, 1443, 1483, 1492, 1498, 1504, 1511, 1515, 1728, 3025, 3027, 3043, 3048, 3096, 3098, 3104, 3108, 3112, 3119, 3141, 3174, 3821
Zero-point energy: 499.6 kJ/mol
Entropy at 298.15 K (vibrations below 60 cm^-1 counted as 60): 432.9 J/(mol K)
Rotational constants (GHz): 1.764, 0.790, 0.623

**CC(C)C/C(O)=C\P(C)C, C8H17OP**

Frequencies (harmonic, cm-1): 36, 45, 63, 110, 157, 181, 203, 218, 226, 233, 257, 285, 325, 339, 378, 408, 439, 473, 480, 619, 690, 721, 795, 805, 833, 841, 888, 889, 924, 937, 945, 967, 978, 982, 1114, 1153, 1192, 1204, 1219, 1274, 1310, 1313, 1327, 1374, 1380, 1405, 1415, 1423, 1466, 1467, 1476, 1478, 1482, 1494, 1499, 1510, 1516, 1684, 3021, 3023, 3023, 3026, 3038, 3045, 3072, 3096, 3099, 3106, 3108, 3109, 3109, 3112, 3126, 3128, 3811
Zero-point energy: 621.4 kJ/mol
Entropy at 298.15 K (vibrations below 60 cm^-1 counted as 60): 478.8 J/(mol K)
Rotational constants (GHz): 1.665, 0.614, 0.541

**CC(C)C/C(O)=C/c1cccs1, C10H14OS**

Frequencies (harmonic, cm-1): 32, 44, 59, 75, 138, 173, 227, 254, 263, 287, 338, 366, 406, 420, 494, 535, 554, 586, 640, 670, 709, 758, 771, 819, 842, 853, 868, 899, 914, 918, 936, 976, 979, 1060, 1094, 1119, 1150, 1154, 1180, 1202, 1252, 1269, 1309, 1353, 1375, 1386, 1388, 1406, 1413, 1423, 1475, 1481, 1493, 1500, 1511, 1515, 1562, 1710, 3025, 3026, 3031, 3049, 3085, 3096, 3104, 3111, 3116, 3197, 3200, 3223, 3254, 3739
Zero-point energy: 573.2 kJ/mol
Entropy at 298.15 K (vibrations below 60 cm^-1 counted as 60): 470.4 J/(mol K)
Rotational constants (GHz): 2.148, 0.361, 0.331